# Computed enthalpies of isomers of C12H14O2 (gas phase, 298.15 K, ±0.6 kcal/mol)

isomer: ΔH relative to the lowest isomer listed (kcal/mol)
O=C(O)C/C=C\CCc1ccccc1: 0.0
CC(=O)CC/C=C\Oc1ccccc1: 23.4
OCC/C=C/C=C\Oc1ccccc1: 37.7